# Conformers of C=CC(=C)CO/C=C/c1ccc(C)cc1, computed (gas phase, atoms numbered as in the SMILES, hydrogens last, machine-learned potential, ±0.4 kJ/mol)

conformer: shape | relative energy (kJ/mol)
- 1: C1-C2-C3-C4 180°; C2-C3-C5-O6 -180°; C3-C5-O6-C7 179°; C5-O6-C7-C8 1°; C7-C8-C9-C10 22° | 0.0
- 2: C1-C2-C3-C4 179°; C2-C3-C5-O6 -178°; C3-C5-O6-C7 83°; C5-O6-C7-C8 -8°; C7-C8-C9-C10 155° | 1.3
- 3: C1-C2-C3-C4 -179°; C2-C3-C5-O6 68°; C3-C5-O6-C7 -179°; C5-O6-C7-C8 1°; C7-C8-C9-C10 -158° | 1.5
- 4: C1-C2-C3-C4 179°; C2-C3-C5-O6 -177°; C3-C5-O6-C7 78°; C5-O6-C7-C8 -175°; C7-C8-C9-C10 162° | 4.6
- 5: C1-C2-C3-C4 -176°; C2-C3-C5-O6 54°; C3-C5-O6-C7 73°; C5-O6-C7-C8 4°; C7-C8-C9-C10 29° | 4.8